# Bond dissociation enthalpy by substituent (calculated, gas phase, 298.15 K, from a machine-learned potential, ±0.02 eV)

substituent: molecule, product, bond dissociation enthalpy (eV)
- cyanomethyl: N#CCc1ccnc(CC(=O)O)n1, N#CCc1c[c]nc(CC(=O)O)n1 + [H], 4.661
- bromo: O=C(O)Cc1nccc(Br)n1, O=C(O)Cc1n[c]cc(Br)n1 + [H], 4.662
- aminomethyl: NCc1ccnc(CC(=O)O)n1, NCc1c[c]nc(CC(=O)O)n1 + [H], 4.630
- 4-aminophenyl: Nc1ccc(-c2ccnc(CC(=O)O)n2)cc1, Nc1ccc(-c2c[c]nc(CC(=O)O)n2)cc1 + [H], 4.661
- 2-oxopropyl: CC(=O)Cc1ccnc(CC(=O)O)n1, CC(=O)Cc1c[c]nc(CC(=O)O)n1 + [H], 4.657